# Calculated geometry (isolated molecules, Å, at the energy minimum)

## C[C@@H]([C@H]1CCNCC[C@@H]2CSCC[C@@H]21)n1nnc(S(N)(=O)=O)n1, C13H24N6O2S2

Rotational constants (GHz): 0.373, 0.122, 0.110

47
C[C@@H]([C@H]1CCNCC[C@@H]2CSCC[C@@H]21)n1nnc(S(N)(=O)=O)n1
C 2.1941 -2.0220 -1.0322
C 1.2063 -0.8739 -1.1289
C 0.0301 -0.9873 -0.1310
C 0.5194 -0.7404 1.3083
C -0.0163 -1.6967 2.3685
N -1.4210 -1.5244 2.7050
C -2.3590 -2.0196 1.6980
C -3.0819 -0.8930 0.9699
C -2.2005 0.2520 0.4752
C -3.0740 1.3968 -0.0484
S -4.0462 0.9673 -1.5113
C -2.6740 0.4154 -2.5463
C -1.8002 -0.6289 -1.8630
C -1.1395 -0.0868 -0.5904
N 1.9202 0.4010 -0.9752
N 1.5713 1.4856 -1.6460
N 2.3869 2.4396 -1.2572
C 3.2021 1.8656 -0.3545
S 4.5364 2.7167 0.4367
N 4.2534 4.2773 0.1170
O 5.7188 2.3472 -0.2570
O 4.3788 2.5278 1.8345
N 2.9398 0.5823 -0.1534
H 1.6750 -2.9472 -1.2753
H 2.6133 -2.1085 -0.0330
H 3.0150 -1.8873 -1.7338
H 0.8177 -0.8195 -2.1426
H -0.2818 -2.0328 -0.2159
H 1.6043 -0.8456 1.3373
H 0.3174 0.2895 1.6077
H 0.5558 -1.5319 3.2820
H 0.1979 -2.7249 2.0335
H -1.5972 -1.9804 3.5868
H -3.1123 -2.6409 2.1850
H -1.8443 -2.6737 0.9857
H -3.7989 -0.4539 1.6689
H -3.6718 -1.3097 0.1525
H -1.6833 0.6482 1.3517
H -2.4550 2.2648 -0.2844
H -3.7995 1.6984 0.7073
H -2.0669 1.2789 -2.8271
H -3.1273 0.0152 -3.4522
H -2.3962 -1.5127 -1.6252
H -1.0446 -0.9469 -2.5847
H -0.6879 0.8782 -0.8539
H 3.4320 4.6398 0.5784
H 4.2932 4.5013 -0.8671

## C[C@@H]([C@@H]1CCOC1)[C@H]1CCNc2nonc21, C11H17N3O2

Rotational constants (GHz): 1.152, 0.290, 0.263

33
C[C@@H]([C@@H]1CCOC1)[C@H]1CCNc2nonc21
C 1.1720 -0.2138 -1.6339
C 0.3161 -0.6637 -0.4534
C 1.1679 -0.8830 0.7919
C 2.2364 -1.9664 0.6463
C 2.5476 -2.3011 2.0955
O 1.3353 -2.0914 2.8229
C 0.3972 -1.4082 1.9997
C -0.8525 0.2968 -0.1698
C -0.4350 1.7279 0.2050
C -1.6252 2.6823 0.2393
N -2.1981 2.8080 -1.1001
C -2.4488 1.6053 -1.7112
N -3.2364 1.3784 -2.7231
O -3.0761 0.0244 -2.9907
N -2.1914 -0.5515 -2.1189
C -1.7981 0.3981 -1.3248
H 0.5591 0.0179 -2.5038
H 1.8658 -1.0020 -1.9203
H 1.7621 0.6686 -1.3832
H -0.1386 -1.6255 -0.7129
H 1.6635 0.0542 1.0663
H 3.1165 -1.6376 0.0978
H 1.8100 -2.8316 0.1335
H 3.3207 -1.6389 2.4941
H 2.8650 -3.3322 2.2412
H -0.3833 -2.1066 1.6745
H -0.0695 -0.6217 2.5935
H -1.4236 -0.1117 0.6706
H 0.2858 2.1089 -0.5200
H 0.0446 1.7282 1.1835
H -2.3655 2.3216 0.9638
H -1.2990 3.6702 0.5560
H -2.9248 3.4961 -1.2095

## C[C@@H](C1CCOCC1)[C@H]1CCC[C@@H]1S, C12H22OS

Rotational constants (GHz): 1.064, 0.314, 0.293

36
C[C@@H](C1CCOCC1)[C@H]1CCC[C@@H]1S
C 0.0612 2.1843 -0.4677
C -0.2677 0.6957 -0.5563
C 0.9928 -0.1450 -0.8233
C 1.7039 0.2756 -2.1115
C 2.8809 -0.6336 -2.4169
O 2.4915 -1.9899 -2.5123
C 1.9367 -2.4320 -1.2898
C 0.6956 -1.6434 -0.9101
C -1.0250 0.1887 0.6749
C -0.2374 0.1651 1.9939
C -1.3011 0.1821 3.1213
C -2.6579 0.3212 2.4107
C -2.2970 0.9461 1.0670
S -3.6170 0.9518 -0.1680
H -0.8326 2.7770 -0.2807
H 0.7805 2.3918 0.3267
H 0.4866 2.5461 -1.4011
H -0.9367 0.5580 -1.4133
H 1.6909 0.0132 0.0098
H 2.0702 1.3002 -2.0400
H 0.9963 0.2337 -2.9444
H 3.6433 -0.5292 -1.6325
H 3.3375 -0.3791 -3.3712
H 2.6902 -2.3424 -0.4946
H 1.7058 -3.4874 -1.4225
H 0.3226 -2.0279 0.0408
H -0.0789 -1.8158 -1.6635
H -1.3570 -0.8338 0.4643
H 0.4002 1.0472 2.0638
H 0.4167 -0.7042 2.0570
H -1.2601 -0.7176 3.7319
H -1.1328 1.0271 3.7875
H -3.3836 0.9115 2.9664
H -3.1002 -0.6607 2.2296
H -2.0717 2.0049 1.2160
H -3.7467 -0.3793 -0.2418

## C[C@@H]([C@@H]1CCOCOC1)[C@@H](C#N)/N=N/c1ccc2ccccc2c1, C19H21N3O2

Rotational constants (GHz): 0.682, 0.080, 0.077

45
C[C@@H]([C@@H]1CCOCOC1)[C@@H](C#N)/N=N/c1ccc2ccccc2c1
C -2.1571 -1.0595 0.6893
C -1.1598 -0.0613 1.2685
C -1.5178 0.4663 2.6685
C -1.4964 -0.5979 3.7662
C -2.0438 -0.1296 5.1059
O -3.4428 0.1176 5.0121
C -3.7649 1.4547 4.7734
O -2.9896 2.0362 3.7628
C -2.8458 1.2215 2.6084
C 0.2839 -0.6022 1.2125
C 0.4027 -1.9806 1.7045
N 0.4974 -3.0687 2.0833
N 0.7210 -0.6117 -0.1980
N 1.5593 0.2824 -0.4103
C 2.0152 0.3515 -1.7619
C 2.6450 1.5614 -2.1254
C 3.1182 1.7274 -3.3994
C 3.0069 0.6850 -4.3525
C 3.4969 0.8243 -5.6744
C 3.3891 -0.2062 -6.5715
C 2.7867 -1.4271 -6.1894
C 2.3024 -1.5903 -4.9188
C 2.3973 -0.5403 -3.9696
C 1.8986 -0.6854 -2.6566
H -3.1445 -0.6105 0.5995
H -1.8396 -1.3757 -0.3028
H -2.2416 -1.9490 1.3121
H -1.1343 0.8137 0.6113
H -0.7721 1.2277 2.9231
H -2.0839 -1.4669 3.4643
H -0.4748 -0.9499 3.9248
H -1.9221 -0.9206 5.8438
H -1.5223 0.7622 5.4633
H -3.5883 2.0763 5.6543
H -4.8254 1.4494 4.5122
H -3.6938 0.5394 2.5152
H -2.8449 1.8947 1.7497
H 0.9487 0.0430 1.7921
H 2.7335 2.3408 -1.3822
H 3.5923 2.6549 -3.6911
H 3.9587 1.7589 -5.9640
H 3.7665 -0.0896 -7.5774
H 2.7105 -2.2324 -6.9061
H 1.8396 -2.5215 -4.6200
H 1.4349 -1.6126 -2.3499

## C[C@@H]([C@@H]1CCOCOC1)[C@H](C#N)/N=N/c1ccc2ccccc2c1, C19H21N3O2

Rotational constants (GHz): 0.772, 0.076, 0.075

45
C[C@@H]([C@@H]1CCOCOC1)[C@H](C#N)/N=N/c1ccc2ccccc2c1
C 0.1625 1.9386 0.4308
C 1.4070 1.1041 0.7211
C 2.2446 1.6221 1.9018
C 1.5474 1.4814 3.2549
C 2.2970 2.1350 4.4056
O 2.2777 3.5514 4.2642
C 3.4140 4.0766 3.6431
O 3.7954 3.3711 2.4966
C 2.7176 3.0492 1.6293
C 0.9932 -0.3669 0.9134
C 2.1321 -1.2032 1.3128
N 3.0308 -1.8524 1.6407
N 0.4989 -0.8939 -0.3707
N -0.6929 -1.2475 -0.2916
C -1.2384 -1.7449 -1.5092
C -0.4911 -1.8791 -2.7071
C -1.1034 -2.3727 -3.8237
C -2.4734 -2.7526 -3.8061
C -3.1197 -3.2661 -4.9540
C -4.4427 -3.6288 -4.9070
C -5.1781 -3.4926 -3.7101
C -4.5761 -2.9962 -2.5819
C -3.2128 -2.6156 -2.6036
C -2.5608 -2.1043 -1.4558
H 0.4317 2.9704 0.2134
H -0.5243 1.9382 1.2771
H -0.3740 1.5496 -0.4326
H 2.0497 1.1228 -0.1640
H 3.1595 1.0234 1.9375
H 0.5517 1.9294 3.2217
H 1.4212 0.4224 3.4955
H 3.3248 1.7686 4.4658
H 1.7950 1.9142 5.3460
H 3.1544 5.1117 3.4096
H 4.2864 4.0370 4.2989
H 1.9088 3.7748 1.7435
H 3.1053 3.1177 0.6117
H 0.2100 -0.4559 1.6704
H 0.5492 -1.5926 -2.7125
H -0.5466 -2.4860 -4.7447
H -2.5538 -3.3693 -5.8703
H -4.9267 -4.0227 -5.7894
H -6.2186 -3.7832 -3.6863
H -5.1336 -2.8910 -1.6608
H -3.0992 -1.9922 -0.5241

## C[C@@H]([C@@H]1CCSC1)[C@]1(/C=N\O)CCCN1, C11H20N2OS

Rotational constants (GHz): 1.022, 0.312, 0.286

35
C[C@@H]([C@@H]1CCSC1)[C@]1(/C=N\O)CCCN1
C 1.4750 0.6994 -1.3368
C 0.3928 -0.2281 -0.7897
C 0.9620 -1.3040 0.1553
C 2.0718 -0.8686 1.1128
C 2.5286 -2.1337 1.8232
S 2.5515 -3.4403 0.5482
C 1.5584 -2.4715 -0.6310
C -0.7844 0.5512 -0.1714
C -0.3640 1.3402 1.0521
N 0.0191 2.5577 1.1748
O 0.0822 3.3343 0.0374
C -1.9779 -0.3459 0.2063
C -3.1820 0.6046 0.1763
C -2.7223 1.7817 -0.7143
N -1.3577 1.4701 -1.1784
H 2.3096 0.1233 -1.7355
H 1.0888 1.3236 -2.1399
H 1.8575 1.3604 -0.5602
H -0.0526 -0.7686 -1.6362
H 0.1471 -1.7135 0.7591
H 1.7450 -0.1129 1.8261
H 2.9044 -0.4523 0.5446
H 3.5242 -2.0378 2.2489
H 1.8342 -2.4150 2.6134
H 0.7852 -3.1076 -1.0576
H 2.1990 -2.1119 -1.4361
H -0.3834 0.8108 1.9985
H -0.3320 2.8140 -0.6908
H -1.8617 -0.8369 1.1707
H -2.0748 -1.1230 -0.5555
H -4.0694 0.1141 -0.2177
H -3.4199 0.9586 1.1775
H -3.3667 1.9491 -1.5738
H -2.6849 2.7066 -0.1402
H -1.4025 0.9718 -2.0602